## Computed isomers (isolated molecules, 298.15 K)

### C6H8N2O2S2 (±0.5 kcal/mol)

isomer	relative enthalpy (kcal/mol)
CSc1nccc(S(C)(=O)=O)n1	0.0
CSc1cnc(S(C)(=O)=O)cn1	4.7
C[S@](=O)NC(=S)Nc1ccco1	16.7

### C7H15NOSi (±0.2 kcal/mol)

isomer	relative enthalpy (kcal/mol)
C=CCC/C(=N\C[SiH3])OC	0.0
C=CCC/C(=N/C[SiH3])OC	3.6

### C9H18N2 (±0.2 kcal/mol)

isomer	relative enthalpy (kcal/mol)
CN[C@H]1NC[C@H]2CC[C@H](C)[C@H]21	0.0
CN[C@H]1NC[C@H]2CC[C@@H](C)[C@H]21	5.4
CN[C@H]1NC[C@@H]2CC[C@H](C)[C@H]21	9.6
CN[C@H]1NC[C@H]2CC[C@H](C)[C@@H]21	9.9

### C11H13N (±0.2 kcal/mol)

isomer	relative enthalpy (kcal/mol)
N/C=C\[C@H]1C[C@@H]1c1ccccc1	0.0
N/C=C\[C@H]1C[C@H]1c1ccccc1	0.7
N/C=C/[C@H]1C[C@@H]1c1ccccc1	2.1
N/C=C/[C@H]1C[C@H]1c1ccccc1	2.4

### C14H21NOSi (±0.7 kcal/mol)

isomer	relative enthalpy (kcal/mol)
C[Si](C)(C)[C@H]1CC[C@H]1C(=O)Nc1ccccc1	0.0
C=C[C@H](N/C=C/[Si](C)(C)C)Oc1ccccc1	26.9
C=C[C@H](N/C=C\Oc1ccccc1)[Si](C)(C)C	35.8

### C13H15NO4 (±0.8 kcal/mol)

isomer	relative enthalpy (kcal/mol)
COc1ccc([C@H]2COC(=O)[C@H]2NC(C)=O)cc1	0.0
COC(=O)c1nc2c(cc1C=O)C[C@H](OC)CC2	18.7
O=C(CC1CCC1)[C@H](O)c1ccc([N+](=O)[O-])cc1	89.4